Bond strengths of CCCCCOC(C)=O (computed, isolated molecules, 298.15 K, from a machine-learned potential, ±0.5 kcal/mol):

| bond | radicals formed | bond dissociation enthalpy (kcal/mol) |
| --- | --- | --- |
| C-C | [CH2]C (ethyl radical) + [CH2]CCOC(C)=O | 88.6 |
| C-O | [CH2]CCCC + CC([O])=O | 89.1 |
| C-C | [CH2]CCC + [CH2]OC(C)=O | 89.2 |
| C-C | [CH3] (methyl radical) + [CH2]CCCOC(C)=O | 89.3 |
| C-C | [CH2]CC + [CH2]COC(C)=O | 90.0 |
| C-C | CCCCCO[C]=O + [CH3] (methyl radical) | 93.7 |
| C-H | CCCC[CH]OC(C)=O + [H] (hydrogen atom) | 97.8 |
| C-H | [CH2]C(=O)OCCCCC + [H] (hydrogen atom) | 98.5 |
| C-H | C[CH]CCCOC(C)=O + [H] (hydrogen atom) | 98.6 |
| C-H | CC[CH]CCOC(C)=O + [H] (hydrogen atom) | 99.2 |
| C-H | CCC[CH]COC(C)=O + [H] (hydrogen atom) | 99.5 |
| C-O | CCCCC[O] + C[C]=O (acetyl radical) | 99.8 |
| C-H | [CH2]CCCCOC(C)=O + [H] (hydrogen atom) | 101.4 |